Distorted molecules, calculated positions (Å) and forces (kJ/mol/Å, ±0.9). Atoms in the order of the SMILES, hydrogens last

C=C/C=N/C(=O)Cc1ccc(Cl)cc1:

Energy above the relaxed shape: 731.1 kJ/mol

atom  x (Å)   y (Å)   z (Å)   Fx (kJ/mol/Å)  Fy (kJ/mol/Å)  Fz (kJ/mol/Å)
C1    -3.296  -1.749  1.831   658.8          1391.4         -1428.7
C2    -2.509  -2.026  0.738   91.4           139.1          39.6
C3    -1.967  -0.878  -0.188  -92.4          -70.5          185.8
N4    -1.203  -1.143  -1.210  -369.6         -335.9         445.6
C5    -1.044  -0.109  -1.943  1160.4         -271.9         80.4
O6    -1.667  0.604   -2.493  -842.3         736.8          -543.4
C7    0.613   0.086   -2.162  -366.4         -561.5         -449.5
C8    1.107   0.457   -1.008  615.6          126.0          888.9
C9    1.255   1.806   -0.486  -626.0         -10.5          -996.1
C10   1.804   2.280   0.516   322.1          250.7          954.6
C11   2.325   1.325   1.587   29.9           353.6          -112.5
Cl12  3.075   1.934   3.105   -76.2          -47.2          -133.9
C13   2.376   0.077   1.202   20.0           -659.7         -164.5
C14   1.790   -0.446  -0.176  -11.6          353.3          322.3
H15   -3.591  -0.729  1.974   -22.7          19.5           22.3
H16   -3.512  -2.352  2.345   -541.2         -1430.8        1242.3
H17   -2.075  -3.051  0.606   -55.7          111.0          -22.7
H18   -2.254  0.264   0.139   51.5           -270.5         -92.2
H19   0.738   0.756   -2.927  11.3           139.3          -195.2
H20   1.025   -0.990  -2.410  -87.1          208.3          -1.2
H21   0.623   2.610   -1.233  187.3          -186.8         192.7
H22   1.701   3.344   0.860   30.0           -105.9         -72.4
H23   2.869   -0.834  1.829   -119.9         248.3          -124.4
H24   1.696   -1.486  -0.270  32.5           -126.1         -37.6

CN(C)/C=C\[C@H](C=O)CCl:

Energy above the relaxed shape: 1091.7 kJ/mol

atom  x (Å)   y (Å)   z (Å)   Fx (kJ/mol/Å)  Fy (kJ/mol/Å)  Fz (kJ/mol/Å)
C1    -1.600  -0.039  2.696   -318.5         459.4          525.4
N2    -0.970  -0.371  1.630   309.4          -308.3         -1230.4
C3    -1.906  -0.421  0.129   -96.0          -709.3         854.4
C4    0.229   0.090   1.128   -115.4         -19.5          1097.3
C5    1.111   0.254   0.243   495.9          150.5          -514.2
C6    0.869   0.004   -1.410  -995.4         3180.2         811.7
C7    1.084   -1.057  -1.566  539.3          -3573.1        -826.2
O8    0.277   -2.053  -1.939  207.6          333.5          192.6
C9    1.567   1.058   -2.072  438.1          361.3          225.4
Cl10  1.442   1.112   -3.687  -109.3         -47.3          -567.1
H11   -2.394  -0.748  3.005   69.2           18.9           2.1
H12   -0.819  0.178   3.513   -135.3         -34.4          -68.3
H13   -2.152  0.970   2.436   40.7           -114.4         131.8
H14   -2.712  -1.129  0.592   74.3           151.2          -125.4
H15   -2.192  0.476   0.057   -189.3         656.9          -148.4
H16   -1.361  -1.038  -0.422  229.9          -154.1         -297.9
H17   0.813   0.277   2.338   -92.3          6.0            -315.0
H18   2.203   0.719   0.437   -275.4         -138.9         -31.2
H19   -0.178  0.305   -1.555  -16.4          -42.9          13.8
H20   2.135   -1.356  -1.754  13.4           -15.7          73.7
H21   2.672   0.935   -1.977  -53.0          2.6            88.0
H22   1.375   2.151   -1.835  -21.6          -162.7         108.1

OB(O)/C=C/CBr:

Energy above the relaxed shape: 10.0 kJ/mol

atom  x (Å)   y (Å)   z (Å)   Fx (kJ/mol/Å)  Fy (kJ/mol/Å)  Fz (kJ/mol/Å)
O1    -1.002  -0.084  2.028   22.5           -67.4          79.4
B2    -0.028  -0.822  1.391   -19.2          -13.4          27.8
O3    0.628   -1.892  1.943   6.6            34.9           -65.9
C4    0.345   -0.453  -0.058  -35.3          15.1           66.6
C5    -0.235  0.557   -0.681  -51.3          137.0          -148.7
C6    0.092   0.962   -2.119  5.2            -10.4          166.5
Br7   0.808   2.775   -2.159  10.5           3.5            4.0
H8    -1.178  -0.410  2.932   7.0            40.5           -79.9
H9    0.398   -2.104  2.833   -19.3          -17.6          72.0
H10   1.087   -0.992  -0.576  79.7           -66.3          -48.5
H11   -0.994  1.176   -0.199  16.5           -21.3          0.6
H12   0.839   0.307   -2.516  34.4           -20.6          -36.6
H13   -0.768  1.025   -2.742  -57.2          -13.9          -37.4